Computed conformers (gas phase, atoms numbered as in the SMILES, hydrogens last, from a machine-learned potential, ±0.004 eV):

CO/C=C/[C@@H]1C[C@@H]1C1CCC1

conformer	shape	energy above the lowest (eV)
1	C1-O2-C3-C4 0°; C3-C4-C5-C6 -30°; C6-C7-C8-C9 -162°	0.000
2	C1-O2-C3-C4 0°; C3-C4-C5-C6 126°; C6-C7-C8-C9 87°	0.004
3	C1-O2-C3-C4 167°; C3-C4-C5-C6 -25°; C6-C7-C8-C9 -161°	0.051
4	C1-O2-C3-C4 1°; C3-C4-C5-C6 151°; C6-C7-C8-C9 -164°	0.060
5	C1-O2-C3-C4 0°; C3-C4-C5-C6 148°; C6-C7-C8-C9 -23°	0.062

CO/C=C/[C@@H]1C[C@H]1C1CCC1

conformer	shape	energy above the lowest (eV)
1	C1-O2-C3-C4 0°; C3-C4-C5-C6 -145°; C6-C7-C8-C9 163°	0.000
2	C1-O2-C3-C4 1°; C3-C4-C5-C6 -29°; C6-C7-C8-C9 161°	0.016
3	C1-O2-C3-C4 -1°; C3-C4-C5-C6 103°; C6-C7-C8-C9 164°	0.020
4	C1-O2-C3-C4 0°; C3-C4-C5-C6 -28°; C6-C7-C8-C9 -70°	0.037
5	C1-O2-C3-C4 -1°; C3-C4-C5-C6 104°; C6-C7-C8-C9 141°	0.041